# Torsional profiles (calculated, gas phase, the rest relaxed at each angle, atoms numbered as in the SMILES, hydrogens last, ±0.1 kcal/mol)

## CO[SiH2]C

C1-O2-Si3-C4 angle (degrees): energy (kcal/mol)
-120: 1.5
-60: 0.6
0: 2.2
60: 0.6
120: 1.5
180: 0.0

## N#Cc1cccc(C=O)c1

C6-C7-C8-O9 angle (degrees): energy (kcal/mol)
-120: 5.2
-60: 5.2
0: 0.0
60: 5.2
120: 5.2
180: 0.2

## O=C[C@@H]1C(=O)NC(=O)[C@@H]1[SiH3]

O1-C2-C3-C4 angle (degrees): energy (kcal/mol)
-120: 3.1
-60: 5.8
0: 4.5
60: 3.2
120: 0.0
180: 2.5

## Nc1ccc(-c2ccco2)cc1

C4-C5-C6-C7 angle (degrees): energy (kcal/mol)
-120: 2.3
-60: 2.3
0: 0.0
60: 2.3
120: 2.3
180: 0.0

## O[C@@H]1CS1

H5-O1-C2-C3 angle (degrees): energy (kcal/mol)
-120: 3.1
-60: 3.0
0: 1.6
60: 0.1
120: 0.7
180: 0.8

## FC(F)(F)c1ccc(/C=C/Br)cc1

F1-C2-C5-C6 angle (degrees): energy (kcal/mol)
-120: 0.0
-60: 0.1
0: 0.0
60: 0.1
120: 0.0
180: 0.1